## Computed isomers (isolated molecules, 298.15 K)

### C11H11NO4 (±1.1 kJ/mol)

isomer: enthalpy above the lowest of these (kJ/mol)
O=[N+]([O-])c1ccc(C/C(O)=C/[C@H]2CO2)cc1: 0
O=[N+]([O-])c1ccc(C/C(O)=C\[C@H]2CO2)cc1: 21

### C8H12O2S (±0.9 kJ/mol)

C=C[C@H](O/C=C\[C@@H]1CO1)SC: 0
C=C[C@H](O/C=C/[C@H]1CO1)SC: 0
C=C[C@H](O/C=C/[C@@H]1CO1)SC: 3
C=C[C@H](O/C=C\[C@H]1CO1)SC: 4

### C14H14ClFN2O2 (±1.3 kJ/mol)

C[C@H]1CC[C@H](Oc2ccc(Cl)cc2F)Cc2onnc21: 0
C[C@H]1CC[C@@H](Oc2ccc(Cl)cc2F)Cc2onnc21: 2

### C8H14OS (±0.8 kJ/mol)

CS/C=C(\O)CC1CCC1: 0
CS/C=C(/O)CC1CCC1: 14

### C8H15NO3Si (±1 kJ/mol)

C=CO[C@H](/C=C/[Si](C)(C)C)[N+](=O)[O-]: 0
C=CO[C@H](/C=C\[Si](C)(C)C)[N+](=O)[O-]: 6

### C10H11NO3S (±3 kJ/mol)

CC(=O)O[C@H](S)NC(=O)c1ccccc1: 0
CC(=O)OCC(=O)Nc1cccc(S)c1: 4
CS(=O)(=O)c1ccc2cc(CN)oc2c1: 127
CS(=O)(=O)c1cc2ccc(CN)cc2o1: 158
CS(=O)(=O)CC(=C=O)c1ccc(N)cc1: 167
COc1ccc(/C=N/OC(=O)CS)cc1: 254
O=[N+]([O-])CC(=S)OCCc1ccccc1: 376